Reaction enthalpies from bond strengths, computed (gas phase, 298.15 K, bond dissociation enthalpies in kJ/mol, ±2 kJ/mol)

COC(=N)Cc1ccc(C)cc1 + F → Cc1ccc(CF)cc1 + COC=N; broken C-C in COC(=N)Cc1ccc(C)cc1 347.3, F-H in F 570.3; formed C-F in Cc1ccc(CF)cc1 413.3, C-H in COC=N 424.7; ΔH 917.6 - 838.0 = 79.6 kJ/mol